**Bonds broken and formed, computed (isolated molecules, 298.15 K, bond dissociation enthalpies in kcal/mol, machine-learned potential, ±0.5 kcal/mol)**

CS(=O)(=O)C=[N+]=[N-] + chloromethane (CCl) -> dimethyl sulfone (CS(C)(=O)=O) + [N-]=[N+]=CCl: ΔH 5.3 kcal/mol
  broken: S-C in CS(=O)(=O)C=[N+]=[N-] 67.4, C-Cl in chloromethane (CCl) 83.6
  formed: S-C in dimethyl sulfone (CS(C)(=O)=O) 72.3, C-Cl in [N-]=[N+]=CCl 73.4